**Vibrations, calculated (gas phase, harmonic)**

CN(C)[C@H]1CN(Cl)CCO1, C6H13ClN2O

Frequencies (harmonic, cm-1): 61, 114, 156, 168, 212, 232, 267, 297, 340, 348, 359, 431, 453, 513, 586, 599, 733, 848, 891, 913, 953, 1004, 1067, 1072, 1077, 1120, 1120, 1137, 1152, 1183, 1194, 1229, 1250, 1300, 1305, 1329, 1345, 1380, 1382, 1414, 1433, 1445, 1479, 1491, 1493, 1499, 1507, 1508, 1513, 1529, 2998, 2998, 3005, 3008, 3011, 3023, 3086, 3098, 3110, 3116, 3125, 3128, 3139
Zero-point energy: 5.410 eV
Entropy at 298.15 K (vibrations below 60 cm^-1 counted as 60): 416.9 J/(mol K)
Rotational constants (GHz): 2.219, 0.662, 0.570

CN(C)[C@H]1CN(F)CCO1, C6H13FN2O

Frequencies (harmonic, cm-1): 64, 117, 170, 187, 216, 238, 282, 322, 354, 366, 411, 450, 479, 527, 603, 623, 836, 859, 894, 929, 963, 1010, 1064, 1073, 1081, 1116, 1120, 1141, 1151, 1193, 1199, 1230, 1258, 1294, 1309, 1328, 1346, 1373, 1379, 1411, 1433, 1445, 1480, 1493, 1496, 1502, 1508, 1512, 1519, 1529, 2998, 3005, 3011, 3012, 3022, 3038, 3086, 3097, 3119, 3123, 3126, 3135, 3142
Zero-point energy: 5.443 eV
Entropy at 298.15 K (vibrations below 60 cm^-1 counted as 60): 406.8 J/(mol K)
Rotational constants (GHz): 2.477, 0.864, 0.737

CN(C)[C@H]1CN(N(C)C)CCO1, C8H19N3O

Frequencies (harmonic, cm-1): 58, 84, 125, 143, 148, 212, 224, 247, 260, 277, 284, 313, 334, 344, 384, 434, 462, 480, 514, 526, 604, 628, 794, 858, 891, 913, 947, 1003, 1036, 1044, 1071, 1077, 1091, 1113, 1120, 1122, 1140, 1158, 1186, 1195, 1213, 1227, 1256, 1263, 1278, 1307, 1320, 1332, 1346, 1382, 1390, 1414, 1431, 1438, 1445, 1459, 1477, 1486, 1489, 1492, 1498, 1503, 1504, 1507, 1510, 1513, 1520, 1528, 2951, 2962, 2971, 2990, 2994, 3002, 3005, 3009, 3083, 3084, 3087, 3093, 3103, 3106, 3110, 3122, 3131, 3137, 3145
Zero-point energy: 7.654 eV
Entropy at 298.15 K (vibrations below 60 cm^-1 counted as 60): 463.4 J/(mol K)
Rotational constants (GHz): 1.627, 0.566, 0.505

CN(C)[C@H]1CN(S)CCO1, C6H14N2OS

Frequencies (harmonic, cm-1): 60, 109, 146, 164, 212, 230, 267, 282, 326, 345, 362, 385, 410, 452, 509, 588, 597, 741, 851, 891, 925, 977, 1004, 1018, 1071, 1076, 1082, 1120, 1123, 1142, 1154, 1195, 1196, 1231, 1252, 1304, 1316, 1330, 1346, 1382, 1387, 1416, 1435, 1445, 1478, 1485, 1493, 1495, 1501, 1507, 1513, 1528, 2542, 2958, 2980, 2996, 3004, 3006, 3006, 3085, 3096, 3108, 3111, 3124, 3125, 3138
Zero-point energy: 5.650 eV
Entropy at 298.15 K (vibrations below 60 cm^-1 counted as 60): 423.4 J/(mol K)
Rotational constants (GHz): 2.222, 0.666, 0.577